Tautomeric equilibria (computed, gas phase, 298.15 K, ±0.3 to 0.6 kcal/mol)

{"tautomer_a": "CC(=O)C1CCC(C(C)=O)CC1", "tautomer_b": "CC(=O)C1CCC(=C(C)O)CC1", "delta_h_a_to_b_kcal_per_mol": 11.8, "delta_g_a_to_b_kcal_per_mol": 12.0}
{"tautomer_a": "CC(=O)C1CCC(C(C)=O)CC1", "tautomer_b": "C=C(O)C1CCC(=C(C)O)CC1", "delta_h_a_to_b_kcal_per_mol": 22.9, "delta_g_a_to_b_kcal_per_mol": 23.8}
{"tautomer_a": "CC(=O)C1CCC(C(C)=O)CC1", "tautomer_b": "CC(O)=C1CCC(=C(C)O)CC1", "delta_h_a_to_b_kcal_per_mol": 22.8, "delta_g_a_to_b_kcal_per_mol": 23.0}
{"tautomer_a": "CC(=O)C1CCC(C(C)=O)CC1", "tautomer_b": "C=C(O)C1CCC(C(=C)O)CC1", "delta_h_a_to_b_kcal_per_mol": 22.7, "delta_g_a_to_b_kcal_per_mol": 24.3}
{"tautomer_a": "O=C1OC(Cl)CC1F", "tautomer_b": "OC1=C(F)CC(Cl)O1", "delta_h_a_to_b_kcal_per_mol": 27.0, "delta_g_a_to_b_kcal_per_mol": 26.6}
{"tautomer_a": "COC(=O)CNC(=O)C(N)F", "tautomer_b": "COC(O)=CNC(=O)C(N)F", "delta_h_a_to_b_kcal_per_mol": 21.5, "delta_g_a_to_b_kcal_per_mol": 22.5}
{"tautomer_a": "COC(=O)CNC(=O)C(N)F", "tautomer_b": "COC(O)=CNC(O)=C(N)F", "delta_h_a_to_b_kcal_per_mol": 52.8, "delta_g_a_to_b_kcal_per_mol": 52.8}
{"tautomer_a": "COC(=O)CNC(=O)C(N)F", "tautomer_b": "COC(=O)CN=C(O)C(N)F", "delta_h_a_to_b_kcal_per_mol": 13.0, "delta_g_a_to_b_kcal_per_mol": 14.1}
{"tautomer_a": "COC(=O)CNC(=O)C(N)F", "tautomer_b": "COC(O)=CNC(O)C(=N)F", "delta_h_a_to_b_kcal_per_mol": 48.5, "delta_g_a_to_b_kcal_per_mol": 48.4}
{"tautomer_a": "CC(=O)NCNS(=O)(=O)CO", "tautomer_b": "C=C(O)NCNS(=O)(=O)CO", "delta_h_a_to_b_kcal_per_mol": 30.0, "delta_g_a_to_b_kcal_per_mol": 31.2}
{"tautomer_a": "CC(=O)NCNS(=O)(=O)CO", "tautomer_b": "CC(O)=NCNS(=O)(=O)CO", "delta_h_a_to_b_kcal_per_mol": 14.3, "delta_g_a_to_b_kcal_per_mol": 15.0}
{"tautomer_a": "O=C1C=CCC(c2ccc(F)cc2)C1", "tautomer_b": "O=C1CC=CC(c2ccc(F)cc2)C1", "delta_h_a_to_b_kcal_per_mol": 2.9, "delta_g_a_to_b_kcal_per_mol": 2.6}
{"tautomer_a": "O=C1C=CCC(c2ccc(F)cc2)C1", "tautomer_b": "OC1=CC=CC(c2ccc(F)cc2)C1", "delta_h_a_to_b_kcal_per_mol": 10.4, "delta_g_a_to_b_kcal_per_mol": 10.7}
{"tautomer_a": "O=C1C=CCC(c2ccc(F)cc2)C1", "tautomer_b": "OC1=CC(c2ccc(F)cc2)CC=C1", "delta_h_a_to_b_kcal_per_mol": 11.8, "delta_g_a_to_b_kcal_per_mol": 12.0}
{"tautomer_a": "O=C1C=CCC(c2ccc(F)cc2)C1", "tautomer_b": "OC1=CC(c2ccc(F)cc2)C=CC1", "delta_h_a_to_b_kcal_per_mol": 10.5, "delta_g_a_to_b_kcal_per_mol": 10.4}
{"tautomer_a": "CCC1CC1=O", "tautomer_b": "CCC1=C(O)C1", "delta_h_a_to_b_kcal_per_mol": 21.3, "delta_g_a_to_b_kcal_per_mol": 20.7}
{"tautomer_a": "CCC1CC1=O", "tautomer_b": "CCC1C=C1O", "delta_h_a_to_b_kcal_per_mol": 22.4, "delta_g_a_to_b_kcal_per_mol": 22.1}
{"tautomer_a": "NC(=O)c1ccc(N[N+](=O)[O-])cc1", "tautomer_b": "NC(O)=C1C=CC(=N[N+](=O)[O-])C=C1", "delta_h_a_to_b_kcal_per_mol": 29.3, "delta_g_a_to_b_kcal_per_mol": 29.0}
{"tautomer_a": "NC(=O)c1ccc(N[N+](=O)[O-])cc1", "tautomer_b": "N=C(O)C1C=CC(=N[N+](=O)[O-])C=C1", "delta_h_a_to_b_kcal_per_mol": 37.2, "delta_g_a_to_b_kcal_per_mol": 37.1}
{"tautomer_a": "NC(=O)c1ccc(N[N+](=O)[O-])cc1", "tautomer_b": "NC(=O)C1C=CC(=N[N+](=O)[O-])C=C1", "delta_h_a_to_b_kcal_per_mol": 24.1, "delta_g_a_to_b_kcal_per_mol": 23.7}
{"tautomer_a": "NC(=O)c1ccc(N[N+](=O)[O-])cc1", "tautomer_b": "N=C(O)c1ccc(N[N+](=O)[O-])cc1", "delta_h_a_to_b_kcal_per_mol": 11.5, "delta_g_a_to_b_kcal_per_mol": 11.8}